**Calculated geometry (isolated molecules, Å, at the energy minimum)**

23
C9H8F3NO2
C -0.15 -1.22 0.31
C 0.02 1.02 -0.55
H 0.51 -3.21 2.12
H -0.10 1.14 2.72
H -0.45 -3.19 3.61
H 0.64 4.03 -2.14
O -0.29 -1.39 2.73
C 0.03 -1.00 -2.15
C -0.19 -0.68 1.59
O -0.30 1.80 -2.76
C -0.38 -2.81 2.60
F 1.04 -0.53 -2.88
N 0.02 1.52 0.69
H -0.19 -2.28 0.15
H 1.52 3.36 -0.74
H -0.13 3.88 -0.53
C 0.56 3.43 -1.24
C -0.04 -0.36 -0.78
F -1.10 -0.86 -2.84
C 0.07 2.06 -1.64
C -0.09 0.70 1.73
H -1.26 -3.09 2.04
F 0.24 -2.32 -2.03
SMILES: COc1cnc(C(C)=O)c(C(F)(F)F)c1